## Calculated bond dissociation enthalpies (isolated molecules, 298.15 K, some bonds left out, ±2 kJ/mol)

### C=CC(CN(C)C)N=O

bond  radicals formed                            bond dissociation enthalpy (kJ/mol)
C-C   vinyl radical ([CH]=C) + CN(C)C[CH]N=O     294.6
C-C   C=C[CH]N=O + [CH2]N(C)C                    194.6
C-N   C=CC(C[N]C)N=O + methyl radical ([CH3])    328.2
C-N   C=C[CH]CN(C)C + [N]=O                      106.0
C-H   [CH]=CC(CN(C)C)N=O + hydrogen atom ([H])   466.4
C-H   C=[C]C(CN(C)C)N=O + hydrogen atom ([H])    449.5
C-H   C=C[C](CN(C)C)N=O + hydrogen atom ([H])    273.1
C-H   [CH2]N(C)CC(C=C)N=O + hydrogen atom ([H])  391.9

### C=CC(COc1ccccc1)N=O

bond  radicals formed                               bond dissociation enthalpy (kJ/mol)
C-C   vinyl radical ([CH]=C) + O=N[CH]COc1ccccc1    297.0
C-C   C=C[CH]N=O + [CH2]Oc1ccccc1                   219.9
C-O   C=CC(C[O])N=O + phenyl radical ([c]1ccccc1)   428.0
C-N   C=C[CH]COc1ccccc1 + [N]=O                     107.8
C-H   [CH]=CC(COc1ccccc1)N=O + hydrogen atom ([H])  466.7
C-H   C=[C]C(COc1ccccc1)N=O + hydrogen atom ([H])   446.0
C-H   C=C[C](COc1ccccc1)N=O + hydrogen atom ([H])   271.2
C-H   C=CC(COc1[c]cccc1)N=O + hydrogen atom ([H])   470.7
C-H   C=CC(COc1c[c]ccc1)N=O + hydrogen atom ([H])   470.7
C-H   C=CC(COc1cc[c]cc1)N=O + hydrogen atom ([H])   475.7

### C=CC(Cc1ccc(C(F)(F)F)cc1)N=O

bond  radicals formed                                        bond dissociation enthalpy (kJ/mol)
C-C   vinyl radical ([CH]=C) + O=N[CH]Cc1ccc(C(F)(F)F)cc1    294.0
C-C   C=C[CH]N=O + [CH2]c1ccc(C(F)(F)F)cc1                   179.5
C-C   C=CC(Cc1cc[c]cc1)N=O + F[C](F)F                        463.3
C-F   C=CC(Cc1ccc([C](F)F)cc1)N=O + fluorine atom ([F])      498.7
C-N   C=C[CH]Cc1ccc(C(F)(F)F)cc1 + [N]=O                     107.6
C-H   [CH]=CC(Cc1ccc(C(F)(F)F)cc1)N=O + hydrogen atom ([H])  467.0
C-H   C=[C]C(Cc1ccc(C(F)(F)F)cc1)N=O + hydrogen atom ([H])   449.4
C-H   C=C[C](Cc1ccc(C(F)(F)F)cc1)N=O + hydrogen atom ([H])   268.2
C-H   C=CC([CH]c1ccc(C(F)(F)F)cc1)N=O + hydrogen atom ([H])  372.6
C-H   C=CC(Cc1[c]cc(C(F)(F)F)cc1)N=O + hydrogen atom ([H])   473.5
C-H   C=CC(Cc1c[c]c(C(F)(F)F)cc1)N=O + hydrogen atom ([H])   477.3

### C=CC(Cc1ccccc1)N=O

bond  radicals formed                              bond dissociation enthalpy (kJ/mol)
C-C   vinyl radical ([CH]=C) + O=N[CH]Cc1ccccc1    292.0
C-C   C=C[CH]N=O + benzyl radical ([CH2]c1ccccc1)  180.5
C-N   C=C[CH]Cc1ccccc1 + [N]=O                     108.1
C-H   [CH]=CC(Cc1ccccc1)N=O + hydrogen atom ([H])  467.5
C-H   C=[C]C(Cc1ccccc1)N=O + hydrogen atom ([H])   446.2
C-H   C=C[C](Cc1ccccc1)N=O + hydrogen atom ([H])   267.9
C-H   C=CC([CH]c1ccccc1)N=O + hydrogen atom ([H])  372.2
C-H   C=CC(Cc1[c]cccc1)N=O + hydrogen atom ([H])   471.0
C-H   C=CC(Cc1c[c]ccc1)N=O + hydrogen atom ([H])   471.2
C-H   C=CC(Cc1cc[c]cc1)N=O + hydrogen atom ([H])   472.5

### C=CC(Cc1cccs1)N=O

bond  radicals formed                             bond dissociation enthalpy (kJ/mol)
C-C   vinyl radical ([CH]=C) + O=N[CH]Cc1cccs1    292.6
C-C   C=C[CH]N=O + [CH2]c1cccs1                   168.5
C-N   C=C[CH]Cc1cccs1 + [N]=O                     108.3
C-H   [CH]=CC(Cc1cccs1)N=O + hydrogen atom ([H])  467.0
C-H   C=[C]C(Cc1cccs1)N=O + hydrogen atom ([H])   446.0
C-H   C=C[C](Cc1cccs1)N=O + hydrogen atom ([H])   268.0
C-H   C=CC(Cc1[c]ccs1)N=O + hydrogen atom ([H])   483.3
C-H   C=CC(Cc1c[c]cs1)N=O + hydrogen atom ([H])   483.1
C-H   C=CC(Cc1cc[c]s1)N=O + hydrogen atom ([H])   492.5

### C=CCC(CC(=C)C)N=O

bond  radicals formed                              bond dissociation enthalpy (kJ/mol)
C-C   vinyl radical ([CH]=C) + [CH2]C(CC(=C)C)N=O  412.7
C-C   allyl radical ([CH2]C=C) + C=C(C)C[CH]N=O    184.8
C-C   C=CC[CH]N=O + [CH2]C(=C)C                    193.5
C-C   [CH2]C(CC=C)N=O + C=[C]C                     403.8
C-C   C=[C]CC(CC=C)N=O + methyl radical ([CH3])    414.5
C-N   C=CC[CH]CC(=C)C + [N]=O                      166.6
C-H   [CH]=CCC(CC(=C)C)N=O + hydrogen atom ([H])   467.6
C-H   C=[C]CC(CC(=C)C)N=O + hydrogen atom ([H])    452.2
C-H   C=C[CH]C(CC(=C)C)N=O + hydrogen atom ([H])   355.2
C-H   C=CC[C](CC(=C)C)N=O + hydrogen atom ([H])    282.3
C-H   C=CCC([CH]C(=C)C)N=O + hydrogen atom ([H])   360.3
C-H   [CH]=C(C)CC(CC=C)N=O + hydrogen atom ([H])   469.8
C-H   [CH2]C(=C)CC(CC=C)N=O + hydrogen atom ([H])  369.9

### C=CCC(CCCO)N=O

bond  radicals formed                              bond dissociation enthalpy (kJ/mol)
C-C   allyl radical ([CH2]C=C) + O=N[CH]CCCO       191.6
C-C   C=CC[CH]N=O + [CH2]CCO                       250.2
C-C   [CH2]C(CC=C)N=O + [CH2]CO                    368.0
C-C   [CH2]CC(CC=C)N=O + [CH2]O                    363.0
C-O   [CH2]CCC(CC=C)N=O + hydroxyl radical ([OH])  395.2
C-N   C=CC[CH]CCCO + [N]=O                         171.7
C-H   [CH]=CCC(CCCO)N=O + hydrogen atom ([H])      467.7
C-H   C=[C]CC(CCCO)N=O + hydrogen atom ([H])       452.9
C-H   C=C[CH]C(CCCO)N=O + hydrogen atom ([H])      356.4
C-H   C=CC[C](CCCO)N=O + hydrogen atom ([H])       289.1
C-H   C=CCC(C[CH]CO)N=O + hydrogen atom ([H])      416.3
C-H   C=CCC(CC[CH]O)N=O + hydrogen atom ([H])      397.3
O-H   C=CCC(CCC[O])N=O + hydrogen atom ([H])       440.3

### C=CCC(N=O)c1ccc(F)cc1

bond  radicals formed                                 bond dissociation enthalpy (kJ/mol)
C-C   allyl radical ([CH2]C=C) + O=N[CH]c1ccc(F)cc1   177.7
C-N   C=CC[CH]c1ccc(F)cc1 + [N]=O                     118.3
C-C   C=CC[CH]N=O + Fc1cc[c]cc1                       304.5
C-F   C=CCC(N=O)c1cc[c]cc1 + fluorine atom ([F])      529.2
C-H   [CH]=CCC(N=O)c1ccc(F)cc1 + hydrogen atom ([H])  465.8
C-H   C=[C]CC(N=O)c1ccc(F)cc1 + hydrogen atom ([H])   453.8
C-H   C=C[CH]C(N=O)c1ccc(F)cc1 + hydrogen atom ([H])  353.6
C-H   C=CC[C](N=O)c1ccc(F)cc1 + hydrogen atom ([H])   273.6
C-H   C=CCC(N=O)c1[c]cc(F)cc1 + hydrogen atom ([H])   473.7
C-H   C=CCC(N=O)c1c[c]c(F)cc1 + hydrogen atom ([H])   482.1